# Conformers (calculated, gas phase, atoms numbered as in the SMILES, hydrogens last, machine-learned potential, ±0.1 kcal/mol)

## CCOc1cc2ccncc2c2ccncc12

conformer,shape,relative energy (kcal/mol)
1,C1-C2-O3-C4 -180°; C2-O3-C4-C5 0°,0.00
2,C1-C2-O3-C4 79°; C2-O3-C4-C5 2°,1.30

## CCOc1cc2cnccc2nc1CO

conformer,shape,relative energy (kcal/mol)
1,C1-C2-O3-C4 180°; C2-O3-C4-C5 1°; N12-C13-C14-O15 0°; C13-C14-O15-H27 0°; hydrogen bond O15-H···N12 2.00 Å,0.00
2,C1-C2-O3-C4 -79°; C2-O3-C4-C5 -1°; N12-C13-C14-O15 0°; C13-C14-O15-H27 0°; hydrogen bond O15-H···N12 1.99 Å,1.23
3,C1-C2-O3-C4 180°; C2-O3-C4-C5 -1°; N12-C13-C14-O15 -122°; C13-C14-O15-H27 -64°,2.76

## CCOc1cc2nc(/C=C/c3nccc4ncncc34)[nH]c2cn1

conformer,shape,relative energy (kcal/mol)
1,C1-C2-O3-C4 -180°; C2-O3-C4-C5 180°; N7-C8-C9-C10 0°; C9-C10-C11-N12 0°,0.00
2,C1-C2-O3-C4 80°; C2-O3-C4-C5 -177°; N7-C8-C9-C10 -1°; C9-C10-C11-N12 -1°,0.47
3,C1-C2-O3-C4 179°; C2-O3-C4-C5 -180°; N7-C8-C9-C10 169°; C9-C10-C11-N12 -9°,1.96